# Computed bonds broken and formed (gas phase, 298.15 K, bond dissociation enthalpies in kJ/mol, from a machine-learned potential, ±2 kJ/mol)

N#CCCC(=O)C=CO + Br → N#CCCC(=O)Br + C=CO
Broken: C-C in N#CCCC(=O)C=CO 455.1, Br-H in Br 364.7
Formed: C-Br in N#CCCC(=O)Br 289.0, C-H in C=CO 473.3
ΔH = 819.8 - 762.3 = 57.5 kJ/mol